# Electron affinities of radicals (calculated, isolated molecules, 298.15 K, machine-learned potential, ±0.5 kcal/mol)

| radical | anion | electron affinity (kcal/mol) |
| --- | --- | --- |
| N#Cc1cccc([S])n1 | N#Cc1cccc([S-])n1 | 72.9 |
| [NH]Cc1cccc(F)n1 | [NH-]Cc1cccc(F)n1 | 26.8 |
| [NH]Cc1cccc(O)n1 | [NH-]Cc1cccc(O)n1 | 24.5 |
| NCc1cccc([O])n1 | NCc1cccc([O-])n1 | 64.6 |
| [NH]Cc1cccc(S)n1 | [NH-]Cc1cccc(S)n1 | 26.5 |
| NCc1cccc([S])n1 | NCc1cccc([S-])n1 | 62.6 |
| [NH]c1cccc(Br)n1 | [NH-]c1cccc(Br)n1 | 56.3 |
| [NH]c1cccc(CO)n1 | [NH-]c1cccc(CO)n1 | 53.0 |
| Nc1cccc(C[O])n1 | Nc1cccc(C[O-])n1 | 47.9 |
| [NH]c1cccc(Cl)n1 | [NH-]c1cccc(Cl)n1 | 55.0 |
| [NH]c1cccc(F)n1 | [NH-]c1cccc(F)n1 | 52.8 |